Calculated positions (Å), a molecule relaxed and distorted. Atoms in the order of the SMILES, hydrogens last

C=C/C=C(/C(=O)CCO)[C@@H]1CO1

Relaxed:
24
positions
C 2.56 1.75 2.20
C 1.68 0.75 2.04
C 0.95 0.60 0.79
C 0.06 -0.36 0.48
C -0.54 -0.44 -0.88
O -1.31 -1.35 -1.14
C -0.18 0.59 -1.93
C -0.97 0.38 -3.21
O -0.67 -0.84 -3.84
C -0.40 -1.45 1.38
C -1.62 -1.31 2.17
O -0.34 -1.23 2.79
H 3.11 1.87 3.12
H 2.74 2.47 1.41
H 1.49 0.05 2.83
H 1.18 1.34 0.03
H -0.37 1.59 -1.54
H 0.89 0.52 -2.15
H -0.72 1.17 -3.93
H -2.04 0.46 -3.00
H -0.99 -1.53 -3.24
H -0.13 -2.45 1.08
H -2.17 -0.38 2.12
H -2.20 -2.20 2.41

5.27 eV higher:
24
positions
C 2.59 1.85 2.30
C 1.67 0.75 1.98
C 0.96 0.72 0.80
C 0.08 -0.42 0.40
C -0.68 -0.38 -0.96
O -1.30 -1.23 -1.18
C -0.08 0.55 -1.91
C -1.02 0.33 -3.19
O -0.68 -0.87 -3.82
C -0.38 -1.35 1.49
C -1.63 -1.29 2.09
O -0.31 -1.26 2.87
H 3.26 1.96 3.13
H 2.63 2.49 1.52
H 1.44 0.05 2.95
H 1.21 1.39 0.09
H -0.45 1.66 -1.60
H 0.95 0.65 -2.23
H -0.74 1.20 -4.01
H -1.95 0.54 -2.99
H -1.11 -1.51 -3.25
H -0.07 -2.38 1.11
H -2.16 -0.32 2.17
H -2.25 -2.28 2.32